# Conformers, computed (isolated molecules, atoms numbered as in the SMILES, hydrogens last, machine-learned potential, ±0.004 eV)

## CC(=O)c1c(Br)nnc2c1[C@](NC=O)(S(N)(=O)=O)CS[C@H]2N

conformer	shape	ΔE (eV)
1	C1-C2-C4-C5 -72°; C10-C11-N12-C13 -173°; C11-N12-C13-O14 -6°; C10-C11-S15-N16 -147°; C11-S15-N16-H28 76°; hydrogen bond N12-H···O3 1.90 Å; hydrogen bond N16-H···O14 2.09 Å	0.000
2	C1-C2-C4-C5 -73°; C10-C11-N12-C13 -172°; C11-N12-C13-O14 -6°; C10-C11-S15-N16 -145°; C11-S15-N16-H28 -85°; hydrogen bond N12-H···O3 1.92 Å; hydrogen bond N16-H···O14 2.23 Å	0.084
3	C1-C2-C4-C5 -68°; C10-C11-N12-C13 -174°; C11-N12-C13-O14 -4°; C10-C11-S15-N16 -161°; C11-S15-N16-H28 -51°; hydrogen bond N12-H···O3 1.93 Å; hydrogen bond N16-H···O14 1.94 Å	0.092
4	C1-C2-C4-C5 -65°; C10-C11-N12-C13 -175°; C11-N12-C13-O14 -4°; C10-C11-S15-N16 -159°; C11-S15-N16-H28 81°; hydrogen bond N12-H···O3 1.93 Å; hydrogen bond N16-H···O14 1.96 Å	0.114

## CC(=O)c1c(Br)nnc2c1[C@](NC=O)(S(N)(=O)=O)CS[C@@H]2N

conformer	shape	ΔE (eV)
1	C1-C2-C4-C5 -67°; C10-C11-N12-C13 -174°; C11-N12-C13-O14 -5°; C10-C11-S15-N16 -156°; C11-S15-N16-H28 -53°; hydrogen bond N12-H···O3 1.95 Å; hydrogen bond N16-H···O14 1.99 Å	0.000
2	C1-C2-C4-C5 -76°; C10-C11-N12-C13 -174°; C11-N12-C13-O14 -2°; C10-C11-S15-N16 -150°; C11-S15-N16-H28 -56°; hydrogen bond N12-H···O3 1.88 Å; hydrogen bond N16-H···O14 2.03 Å	0.001
3	C1-C2-C4-C5 -69°; C10-C11-N12-C13 -174°; C11-N12-C13-O14 -3°; C10-C11-S15-N16 -165°; C11-S15-N16-H28 82°; hydrogen bond N12-H···O3 1.90 Å; hydrogen bond N16-H···O14 1.93 Å	0.066
4	C1-C2-C4-C5 -68°; C10-C11-N12-C13 -171°; C11-N12-C13-O14 -6°; C10-C11-S15-N16 -149°; C11-S15-N16-H28 -81°; hydrogen bond N12-H···O3 2.00 Å; hydrogen bond N16-H···O14 2.15 Å	0.084
5	C1-C2-C4-C5 -72°; C10-C11-N12-C13 -172°; C11-N12-C13-O14 -7°; C10-C11-S15-N16 -143°; C11-S15-N16-H28 133°; hydrogen bond N12-H···O3 1.91 Å	0.205

## C[S@](=O)C=C=COC(F)(F)F

conformer	shape	ΔE (eV)
1	C1-S2-C4-C5 111°; C5-C6-O7-C8 2°; C6-O7-C8-F9 180°	0.000
2	C1-S2-C4-C5 120°; C5-C6-O7-C8 175°; C6-O7-C8-F9 180°	0.028
3	C1-S2-C4-C5 -113°; C5-C6-O7-C8 160°; C6-O7-C8-F9 -60°	0.031
4	C1-S2-C4-C5 -65°; C5-C6-O7-C8 5°; C6-O7-C8-F9 -63°	0.051
5	C1-S2-C4-C5 -13°; C5-C6-O7-C8 -172°; C6-O7-C8-F9 59°	0.052

## OCC[C@H]1C[C@@H]1/C=C/c1ccco1

conformer	shape	ΔE (eV)
1	H14-O1-C2-C3 -59°; O1-C2-C3-C4 62°; C2-C3-C4-C5 -156°; C5-C6-C7-C8 152°; C7-C8-C9-C10 -180°	0.000
2	H14-O1-C2-C3 54°; O1-C2-C3-C4 -63°; C2-C3-C4-C5 87°; C5-C6-C7-C8 18°; C7-C8-C9-C10 -180°	0.082
3	H14-O1-C2-C3 179°; O1-C2-C3-C4 -60°; C2-C3-C4-C5 -150°; C5-C6-C7-C8 -96°; C7-C8-C9-C10 180°	0.087
4	H14-O1-C2-C3 54°; O1-C2-C3-C4 -64°; C2-C3-C4-C5 87°; C5-C6-C7-C8 -91°; C7-C8-C9-C10 179°	0.092
5	H14-O1-C2-C3 -65°; O1-C2-C3-C4 -59°; C2-C3-C4-C5 -154°; C5-C6-C7-C8 -98°; C7-C8-C9-C10 179°	0.098

## OCC[C@H]1C[C@@H]1/C=C\c1ccco1

conformer	shape	ΔE (eV)
1	H14-O1-C2-C3 -58°; O1-C2-C3-C4 74°; C2-C3-C4-C5 -152°; C5-C6-C7-C8 165°; C7-C8-C9-C10 -172°	0.000
2	H14-O1-C2-C3 53°; O1-C2-C3-C4 -63°; C2-C3-C4-C5 88°; C5-C6-C7-C8 149°; C7-C8-C9-C10 -179°	0.086
3	H14-O1-C2-C3 58°; O1-C2-C3-C4 -78°; C2-C3-C4-C5 -61°; C5-C6-C7-C8 164°; C7-C8-C9-C10 -173°	0.087
4	H14-O1-C2-C3 80°; O1-C2-C3-C4 -50°; C2-C3-C4-C5 -132°; C5-C6-C7-C8 174°; C7-C8-C9-C10 -170°	0.090
5	H14-O1-C2-C3 63°; O1-C2-C3-C4 178°; C2-C3-C4-C5 -147°; C5-C6-C7-C8 161°; C7-C8-C9-C10 -176°	0.106

## CP(C)c1cnc(C(=O)Nc2nnco2)c(S)c1

conformer	shape	ΔE (eV)
1	C1-P2-C4-C5 -170°; N6-C7-C8-O9 180°; C7-C8-N10-C11 -179°; C8-N10-C11-N12 173°; C7-C16-S17-H28 1°	0.000
2	C1-P2-C4-C5 129°; N6-C7-C8-O9 180°; C7-C8-N10-C11 180°; C8-N10-C11-N12 -180°; C7-C16-S17-H28 0°	0.017
3	C1-P2-C4-C5 68°; N6-C7-C8-O9 -180°; C7-C8-N10-C11 -179°; C8-N10-C11-N12 -4°; C7-C16-S17-H28 -1°; hydrogen bond N10-H···N6 2.04 Å	0.077